Computed reaction enthalpies from bond strengths (isolated molecules, 298.15 K, bond dissociation enthalpies in kJ/mol, ±2 kJ/mol)

c1ccc2[nH]c(C3CC3)nc2c1 + hydrogen fluoride, F → fluorocyclopropane, FC1CC1 + c1ccc2[nH]cnc2c1: ΔH 79.6 kJ/mol
  broken: C-C in c1ccc2[nH]c(C3CC3)nc2c1 494.5, F-H in hydrogen fluoride, F 570.3
  formed: C-F in fluorocyclopropane, FC1CC1 501.2, C-H in c1ccc2[nH]cnc2c1 484.0